Geometry of C#CCc1ccc([N+](=O)[O-])s1, C7H5NO2S (calculated, isolated molecules, Å, at the energy minimum):

16
C#CCc1ccc([N+](=O)[O-])s1
C -2.4253 2.6818 -0.8189
C -2.1049 1.5356 -1.0013
C -1.6845 0.1544 -1.2256
C -0.4932 -0.2530 -0.4024
C -0.1958 -1.5196 0.0325
C 1.0349 -1.5885 0.7268
C 1.6203 -0.3577 0.7881
N 2.8677 -0.0477 1.4276
O 3.2286 1.1236 1.4044
O 3.4809 -0.9691 1.9465
S 0.7152 0.8852 0.0363
H -2.7140 3.6905 -0.6558
H -1.4527 0.0258 -2.2849
H -2.5082 -0.5228 -0.9974
H -0.8412 -2.3676 -0.1396
H 1.4724 -2.4710 1.1635

Rotational constants (GHz): 2.388, 0.588, 0.481